Computed reaction thermochemistry (isolated molecules, 298.15 K, from a machine-learned potential, ±0.7 kcal/mol):

reaction	type	reaction enthalpy (kcal/mol)
CC(=O)NC1C(=O)OCC1[SiH3] + ClCl (chlorine) -> CC(=O)NC1C(=O)OCC1([SiH3])Cl + Cl (hydrogen chloride)	chlorination of a saturated carbon	-28.6
N#CC(N)CCl + O (water) -> NC(=O)C(N)CCl	addition of water to the C≡N bond	-22.5
C=Cc1ccccc1NC(C)=O + O (water) -> C=Cc1ccccc1N + CC(=O)O (acetic acid)	hydrolysis of the C(=O)-N bond	0.2